Computed positions (Å) and forces (eV/Å, ±0.009), distorted molecules. Atoms in the order of the SMILES, hydrogens last

O=C[C@@H]1COC(=O)[C@H]1C1CCC1:

Energy above the relaxed shape: 1.25 eV

atom x y z Fx Fy Fz
O1 -0.78 -3.05 1.75 1.60 2.19 -3.76
C2 -0.38 -2.42 0.72 -1.61 -0.84 1.71
C3 0.72 -1.39 0.69 1.86 -0.03 2.26
C4 1.48 -1.36 2.06 0.60 1.13 -0.41
O5 2.03 -0.01 2.18 0.18 -0.85 0.25
C6 1.36 0.86 1.39 -0.66 -6.42 1.10
O7 1.60 1.96 1.35 1.24 6.78 -0.53
C8 0.33 0.08 0.69 -4.24 0.28 -2.79
C9 0.03 0.60 -0.76 2.07 1.99 -0.02
C10 -0.62 2.09 -0.96 1.75 -1.67 1.15
C11 -1.36 1.52 -2.14 -0.60 -0.36 -0.07
C12 -1.14 0.09 -1.54 -1.38 -1.57 -2.02
H13 -0.88 -2.45 -0.29 -0.05 -0.70 0.89
H14 1.49 -1.50 -0.13 -0.96 -0.40 0.59
H15 0.91 -1.54 2.95 -0.56 -0.21 -0.16
H16 2.34 -1.98 2.06 0.68 -0.83 0.04
H17 -0.69 0.19 1.22 1.51 -0.07 -0.33
H18 1.00 0.56 -1.41 -1.48 -0.03 1.15
H19 -1.28 2.23 -0.13 -0.44 0.34 0.57
H20 0.09 2.89 -1.03 -0.06 0.27 -0.22
H21 -2.37 1.91 -2.30 -0.07 -0.28 0.04
H22 -0.81 1.67 -3.05 0.31 -0.18 -0.44
H23 -1.02 -0.74 -2.32 0.06 1.05 1.18
H24 -1.97 -0.23 -0.89 0.24 0.38 -0.18

C=C[C@@H](F)OC/C=C/[C@H]1CO1:

Energy above the relaxed shape: 1.96 eV

atom x y z Fx Fy Fz
C1 1.91 -3.01 -2.36 5.12 -5.19 -1.97
C2 0.93 -2.30 -2.02 -0.25 3.73 1.62
C3 1.09 -1.08 -1.19 -0.58 -0.47 2.73
F4 2.44 -0.91 -0.92 -0.26 0.35 -0.03
O5 0.56 0.04 -1.79 -0.35 -1.12 -0.94
C6 0.37 1.16 -0.98 7.15 0.74 0.10
C7 -0.49 0.99 0.10 -6.56 -0.64 0.29
C8 -0.29 1.13 1.39 0.72 -0.14 2.89
C9 -1.35 0.98 2.52 0.68 2.53 -4.22
C10 -2.42 2.01 2.61 0.44 -2.22 4.66
O11 -2.65 0.75 2.10 -1.41 -1.38 -1.10
H12 2.98 -2.96 -2.00 -1.41 0.64 -0.37
H13 1.79 -3.93 -3.02 -0.15 1.32 0.91
H14 0.00 -2.51 -2.33 -3.31 -0.59 -1.12
H15 0.60 -1.31 -0.15 0.71 0.75 -1.59
H16 1.49 1.44 -0.52 -2.46 -0.56 -0.92
H17 0.23 1.97 -1.64 -0.91 0.72 -0.59
H18 -1.62 0.78 -0.25 2.49 0.28 1.07
H19 0.75 1.31 1.78 -0.95 -0.08 -0.48
H20 -1.06 0.44 3.32 0.98 -1.47 2.70
H21 -2.44 2.78 1.98 0.00 2.86 -2.60
H22 -2.85 2.19 3.63 0.30 -0.06 -1.05